## Tautomeric equilibria, calculated (isolated molecules, 298.15 K, from a machine-learned potential, ±0.03 eV)

tautomer A: tautomer B, ΔH (A to B) (eV), ΔG (A to B) (eV), B at equilibrium (%)
C=Cc1cccc2ccc(OC(C)=O)cc12: C=Cc1cccc2ccc(OC(=C)O)cc12, 1.052, 1.074, <1